Isomers, computed (gas phase, 298.15 K):

**C9H9BrClF (±0.5 kcal/mol)**

| isomer | enthalpy above the lowest of these (kcal/mol) |
| --- | --- |
| Fc1ccc(CC[C@@H](Cl)Br)cc1 | 2.7 |
| Fc1ccc([C@@H](Br)CCCl)cc1 | 0.0 |

**C5H4N6OS2 (±0.6 kcal/mol)**

| isomer | enthalpy above the lowest of these (kcal/mol) |
| --- | --- |
| O[C@@H](Sc1nnsn1)c1cncnn1 | 35.6 |
| O=C(Nc1cnsc1)Nc1nnns1 | 0.0 |

**C9H17N (±0.2 kcal/mol)**

| isomer | enthalpy above the lowest of these (kcal/mol) |
| --- | --- |
| C1CNCC[C@@H]2CC[C@@H]2C1 | 0.7 |
| C1CNCC[C@@H]2CC[C@H]2C1 | 0.0 |

**C11H19N7O3S2 (±0.3 kcal/mol)**

| isomer | enthalpy above the lowest of these (kcal/mol) |
| --- | --- |
| CN(c1nnncc1[C@@H](O)[C@H]1CC[C@@H](S)SC1)[C@@H](NN)[N+](=O)[O-] | 4.7 |
| CN(c1nnncc1[C@@H](O)[C@@H]1CC[C@H](S)SC1)[C@@H](NN)[N+](=O)[O-] | 3.9 |
| CN(c1nnncc1[C@@H](O)[C@@H]1CC[C@H](S)SC1)[C@H](NN)[N+](=O)[O-] | 2.8 |
| CN(c1nnncc1[C@@H](O)[C@H]1CC[C@@H](S)SC1)[C@H](NN)[N+](=O)[O-] | 0.0 |

**C7H12O2S (±0.2 kcal/mol)**

| isomer | enthalpy above the lowest of these (kcal/mol) |
| --- | --- |
| C1COC[C@@H]2OCS[C@H]2C1 | 1.0 |
| C1COC[C@@H]2OCS[C@@H]2C1 | 0.0 |

**C8H8BrNO3S (±0.6 kcal/mol)**

| isomer | enthalpy above the lowest of these (kcal/mol) |
| --- | --- |
| O=CCNS(=O)(=O)c1cccc(Br)c1 | 5.0 |
| CC(=O)c1cc(Br)nc(S(C)(=O)=O)c1 | 0.9 |
| O=Cc1cccc(S(=O)(=O)NCBr)c1 | 0.0 |

**C8H15NO (±0.5 kcal/mol)**

| isomer | enthalpy above the lowest of these (kcal/mol) |
| --- | --- |
| C=CO[C@@H](/C=C\N)C(C)C | 2.4 |
| C=CC[C@@](N)(O)C1CCC1 | 0.0 |

**C10H8O3 (±0.6 kcal/mol)**

| isomer | enthalpy above the lowest of these (kcal/mol) |
| --- | --- |
| Oc1ccc(Oc2ccccc2)o1 | 37.7 |
| COc1cc2ccc(C=O)cc2o1 | 27.8 |
| O=Cc1ccc2cc(CO)oc2c1 | 22.5 |
| COC(=O)c1cc2ccccc2o1 | 12.3 |
| CC(=O)c1ccc2cc(O)oc2c1 | 12.2 |
| CC(=O)Oc1ccc2ccoc2c1 | 11.8 |
| CC(=O)Oc1cc2ccccc2o1 | 11.1 |
| Cc1ccc2cc(C(=O)O)oc2c1 | 0.0 |